**Electron affinities of radicals, computed (gas phase, 298.15 K, ±0.5 kcal/mol)**

radical,anion,electron affinity (kcal/mol)
N#C[CH]C1CCC=CC1CO,N#C[CH-]C1CCC=CC1CO,40.4
N#CCC1CCC=CC1C[O],N#CCC1CCC=CC1C[O-],59.5
N#C[CH]C1CCC=CC1S,N#C[CH-]C1CCC=CC1S,38.9
N#CCC1CCC=CC1[S],N#CCC1CCC=CC1[S-],60.4
N#Cc1ccc(C2CCC=CC2C[O])cc1,N#Cc1ccc(C2CCC=CC2C[O-])cc1,58.3
[NH]C(=O)C1C=CCCC1,[NH-]C(=O)C1C=CCCC1,67.5
NC(=O)[C]1C=CCCC1,NC(=O)[C-]1C=CCCC1,32.5
[NH]C(=O)C1CC=CCC1,[NH-]C(=O)C1CC=CCC1,67.0
NC(=O)[C]1CC=CCC1,NC(=O)[C-]1CC=CCC1,31.2